Isomers of C10H9F3OS, computed (gas phase, 298.15 K, from a machine-learned potential, ±0.7 kcal/mol)

isomer,enthalpy above the lowest of these (kcal/mol)
C=CO[C@@H](/C=C/c1cccs1)C(F)(F)F,44.1
CSC(=O)Cc1ccc(C(F)(F)F)cc1,0.0